Calculated enthalpies of homolysis (gas phase, 298.15 K, some bonds left out, ±0.5 kcal/mol):

**C#Cc1nccn1CO**

bond: radicals formed | enthalpy of homolysis (kcal/mol)
- C-C: [C]#C + OCn1[c]ncc1 | 143.9
- C-N: C#CC1=NC=C[N]1 + [CH2]O | 79.2
- C-O: C#Cc1nccn1[CH2] + hydroxyl radical, [OH] | 91.1
- C-H: [C]#Cc1nccn1CO + hydrogen atom, [H] | 124.6
- C-H: C#Cc1n[c]cn1CO + hydrogen atom, [H] | 117.5
- C-H: C#Cc1nc[c]n1CO + hydrogen atom, [H] | 120.3
- C-H: C#Cc1nccn1[CH]O + hydrogen atom, [H] | 94.9
- O-H: C#Cc1nccn1C[O] + hydrogen atom, [H] | 107.2

**C#Cc1nccnc1N**

- C-C: [C]#C + Nc1[c]nccn1 | 133.4
- C-N: C#Cc1[c]nccn1 + amino radical, [NH2] | 108.2
- C-H: [C]#Cc1nccnc1N + hydrogen atom, [H] | 128.0
- C-H: C#Cc1n[c]cnc1N + hydrogen atom, [H] | 109.3
- C-H: C#Cc1nc[c]nc1N + hydrogen atom, [H] | 107.9
- N-H: C#Cc1nccnc1[NH] + hydrogen atom, [H] | 98.0

**C#Cc1ncnc(S)n1**

- C-C: [C]#C + Sc1n[c]ncn1 | 132.0
- C-S: C#Cc1n[c]ncn1 + sulfanyl radical, [SH] | 87.7
- C-H: [C]#Cc1ncnc(S)n1 + hydrogen atom, [H] | 134.3
- C-H: C#Cc1n[c]nc(S)n1 + hydrogen atom, [H] | 108.4
- S-H: C#Cc1ncnc([S])n1 + hydrogen atom, [H] | 90.1

**C#Cc1ncncc1S**

- C-C: [C]#C + Sc1[c]ncnc1 | 133.2
- C-S: C#Cc1[c]cncn1 + sulfanyl radical, [SH] | 90.3
- C-H: C#Cc1n[c]ncc1S + hydrogen atom, [H] | 109.8
- C-H: C#Cc1ncn[c]c1S + hydrogen atom, [H] | 107.1
- S-H: C#Cc1ncncc1[S] + hydrogen atom, [H] | 83.3